**Computed electron affinities of radicals (gas phase, 298.15 K, ±0.5 kcal/mol)**

| radical | anion | electron affinity (kcal/mol) |
| --- | --- | --- |
| C#CCN=CCC[NH] | C#CCN=CCC[NH-] | 25.1 |
| C=CCC=N[CH]C(C)=O | C=CCC=N[CH-]C(C)=O | 43.7 |
| [CH2]C(=O)CN=CCC=C | C=CCC=NCC([CH2-])=O | 47.0 |
| C=CCC=N[CH]C(=O)O | C=CCC=N[CH-]C(=O)O | 48.1 |
| C#CCN=C[CH]C(N)=O | C#CCN=C[CH-]C(N)=O | 54.6 |
| C#CCN=CC[O] | C#CCN=CC[O-] | 55.0 |
| C#CCN=C[CH]C=O | C#CCN=C[CH-]C=O | 60.4 |
| [C]#CCN=CCC1CC1 | [C-]#CCN=CCC1CC1 | 71.7 |
| C#CCN=CCC([NH])=O | C#CCN=CCC([NH-])=O | 73.2 |
| [C]#CCN=CCCN | [C-]#CCN=CCCN | 73.6 |
| [C]#CCN=CCO | [C-]#CCN=CCO | 77.3 |
| [C]#CCN=CCC=O | [C-]#CCN=CCC=O | 77.4 |
| C=CCC=NCC([O])=O | C=CCC=NCC(=O)[O-] | 85.4 |
| [C]#CCN=CCC(N)=O | [C-]#CCN=CCC(N)=O | 85.7 |